Acidities, computed (isolated molecules, 298.15 K, ±0.5 kcal/mol)

N#CCCCCN:

ion formed	atom	deprotonation enthalpy (kcal/mol)
N#C[CH-]CCCN	C	371.9
N#CCCCC[NH-]	N	386.2

O=CC1CCC(Br)CC1:

ion formed	atom	deprotonation enthalpy (kcal/mol)
O=C[C-]1CCC(Br)CC1	C	356.2

CC(=O)OCC=Cc1cccc(O)c1:

ion formed	atom	deprotonation enthalpy (kcal/mol)
CC(=O)OCC=Cc1cccc([O-])c1	O	344.1
[CH2-]C(=O)OCC=Cc1cccc(O)c1	C	360.9